## Enthalpies of homolysis, computed (isolated molecules, 298.15 K, from a machine-learned potential, ±0.5 kcal/mol)

### NC(=O)C(O)(O)CCO

bond	radicals formed	enthalpy of homolysis (kcal/mol)
N-H	[NH]C(=O)C(O)(O)CCO + hydrogen atom ([H])	114.9
O-H	NC(=O)C([O])(O)CCO + hydrogen atom ([H])	105.3
O-H	NC(=O)C(O)(O)CC[O] + hydrogen atom ([H])	104.7
C-N	amino radical ([NH2]) + O=[C]C(O)(O)CCO	101.2
C-H	NC(=O)C(O)(O)[CH]CO + hydrogen atom ([H])	98.9
C-O	[CH2]CC(O)(O)C(N)=O + hydroxyl radical ([OH])	95.4
C-H	NC(=O)C(O)(O)C[CH]O + hydrogen atom ([H])	93.6
C-C	[CH2]C(O)(O)C(N)=O + [CH2]O	89.8
C-O	NC(=O)[C](O)CCO + hydroxyl radical ([OH])	87.3
C-C	N[C]=O + OCC[C](O)O	83.9
C-C	NC(=O)[C](O)O + [CH2]CO	80.3

### O=NCCC(F)(F)F

bond	radicals formed	enthalpy of homolysis (kcal/mol)
C-F	O=NCC[C](F)F + fluorine atom ([F])	127.5
C-H	O=NC[CH]C(F)(F)F + hydrogen atom ([H])	102.9
C-C	[CH2]CN=O + F[C](F)F	99.3
C-H	O=N[CH]CC(F)(F)F + hydrogen atom ([H])	70.8
C-C	[CH2]N=O + [CH2]C(F)(F)F	62.6
C-N	[N]=O + [CH2]CC(F)(F)F	39.7

### OCC1CCCSCC1

bond	radicals formed	enthalpy of homolysis (kcal/mol)
O-H	[O]CC1CCCSCC1 + hydrogen atom ([H])	104.9
C-H	OCC1[CH]CCSCC1 + hydrogen atom ([H])	97.8
C-H	OCC1[CH]CSCCC1 + hydrogen atom ([H])	97.0
C-H	OCC1C[CH]CSCC1 + hydrogen atom ([H])	96.6
C-H	O[CH]C1CCCSCC1 + hydrogen atom ([H])	95.4
C-O	hydroxyl radical ([OH]) + [CH2]C1CCCSCC1	94.8
C-H	OCC1CC[CH]SCC1 + hydrogen atom ([H])	93.8
C-H	OC[C]1CCCSCC1 + hydrogen atom ([H])	93.7
C-H	OCC1C[CH]SCCC1 + hydrogen atom ([H])	91.9
C-C	[CH2]O + [CH]1CCCSCC1	83.3

### CPC(F)F

bond	radicals formed	enthalpy of homolysis (kcal/mol)
C-F	CP[CH]F + fluorine atom ([F])	113.6
C-H	[CH2]PC(F)F + hydrogen atom ([H])	98.9
C-H	CP[C](F)F + hydrogen atom ([H])	96.3
P-H	C[P]C(F)F + hydrogen atom ([H])	81.5
C-P	methyl radical ([CH3]) + FC(F)[PH]	75.0
C-P	C[PH] + F[CH]F	70.5

### C#CC=CC(=O)CCC

bond	radicals formed	enthalpy of homolysis (kcal/mol)
C-C	[C]#C + [CH]=CC(=O)CCC	137.7
C-H	[C]#CC=CC(=O)CCC + hydrogen atom ([H])	132.0
C-H	C#CC=[C]C(=O)CCC + hydrogen atom ([H])	112.0
C-H	C#CC=CC(=O)CC[CH2] + hydrogen atom ([H])	101.4
C-H	C#C[C]=CC(=O)CCC + hydrogen atom ([H])	100.2
C-H	C#CC=CC(=O)C[CH]C + hydrogen atom ([H])	98.7
C-C	[CH]=CC#C + CCC[C]=O	97.9
C-H	C#CC=CC(=O)[CH]CC + hydrogen atom ([H])	91.0
C-C	C#CC=CC(=O)C[CH2] + methyl radical ([CH3])	89.4
C-C	C#CC=C[C]=O + [CH2]CC	84.3
C-C	C#CC=CC([CH2])=O + ethyl radical ([CH2]C)	84.2

### COc1cc(F)[nH]n1

bond	radicals formed	enthalpy of homolysis (kcal/mol)
C-F	COc1c[c][nH]n1 + fluorine atom ([F])	128.4
C-H	COc1[c]c(F)[nH]n1 + hydrogen atom ([H])	123.2
C-O	methoxy radical (C[O]) + Fc1c[c]n[nH]1	108.0
C-H	[CH2]Oc1cc(F)[nH]n1 + hydrogen atom ([H])	98.9
N-H	COC1=N[N]C(F)=C1 + hydrogen atom ([H])	94.1
C-O	methyl radical ([CH3]) + [O]c1cc(F)[nH]n1	65.7

### C=CCCC=CSC

bond	radicals formed	enthalpy of homolysis (kcal/mol)
C-H	[CH]=CCCC=CSC + hydrogen atom ([H])	111.5
C-H	C=CCC[C]=CSC + hydrogen atom ([H])	107.8
C-H	C=[C]CCC=CSC + hydrogen atom ([H])	107.3
C-H	C=CCCC=[C]SC + hydrogen atom ([H])	103.1
C-C	[CH2]CC=C + [CH]=CSC	101.5
C-C	vinyl radical ([CH]=C) + [CH2]CC=CSC	100.5
C-H	[CH2]SC=CCCC=C + hydrogen atom ([H])	93.8
C-S	[CH]=CCCC=C + C[S]	85.1
C-H	C=C[CH]CC=CSC + hydrogen atom ([H])	85.1
C-H	C=CC[CH]C=CSC + hydrogen atom ([H])	82.7
C-S	C=CCCC=C[S] + methyl radical ([CH3])	66.3
C-C	allyl radical ([CH2]C=C) + [CH2]C=CSC	57.1

### CC(=O)CNCC(C)C

bond	radicals formed	enthalpy of homolysis (kcal/mol)
C-H	[CH2]C(C)CNCC(C)=O + hydrogen atom ([H])	101.8
C-H	C[C](C)CNCC(C)=O + hydrogen atom ([H])	96.6
C-H	[CH2]C(=O)CNCC(C)C + hydrogen atom ([H])	96.3
N-H	CC(=O)C[N]CC(C)C + hydrogen atom ([H])	94.5
C-H	CC(=O)CN[CH]C(C)C + hydrogen atom ([H])	91.6
C-C	C[CH]CNCC(C)=O + methyl radical ([CH3])	88.5
C-C	methyl radical ([CH3]) + CC(C)CNC[C]=O	83.9
C-N	CC(=O)C[NH] + [CH2]C(C)C	82.8
C-C	[CH2]NCC(C)=O + isopropyl radical (C[CH]C)	80.0
C-N	[CH2]C(C)=O + CC(C)C[NH]	76.7
C-C	acetyl radical (C[C]=O) + [CH2]NCC(C)C	75.8
C-H	CC(=O)[CH]NCC(C)C + hydrogen atom ([H])	74.3